Relaxed molecules, computed positions (Å). Atoms in no particular order

atom x y z
C1 -0.690 1.454 -0.466
C2 -1.646 -1.652 1.218
F3 1.874 2.331 -0.060
F4 0.883 3.405 -1.626
C5 1.345 2.200 -1.274
H6 -1.027 2.472 -0.366
F7 2.301 1.860 -2.119
H8 0.246 -1.028 -1.473
C9 0.065 -1.460 -0.494
N10 -1.176 -0.926 0.047
C11 -1.345 0.447 0.117
O12 0.391 1.256 -1.330
H13 -2.620 -1.268 1.512
H14 -2.200 0.750 0.706
H15 -0.074 -2.533 -0.625
H16 -0.959 -1.563 2.064
C17 2.162 -1.007 1.103
H18 2.992 -0.809 1.735
H19 -1.755 -2.704 0.963
C20 1.231 -1.224 0.369

Bonds of each atom but hydrogen, with their lengths:
C1: H6 1.077, C11 1.335, O12 1.398
C2: N10 1.456, H13 1.087, H16 1.093, H19 1.088
F3: C5 1.331
F4: C5 1.338
C5: F3 1.331, F4 1.338, F7 1.320, O12 1.343
F7: C5 1.320
C9: H8 1.085, N10 1.455, H15 1.090, C20 1.470
N10: C2 1.456, C9 1.455, C11 1.385
C11: C1 1.335, N10 1.385, H14 1.082
O12: C1 1.398, C5 1.343
C17: H18 1.062, C20 1.205
C20: C9 1.470, C17 1.205

Double bond: C1=C11
Triple bond: C17#C20

SMILES: C#CCN(C)/C=C\OC(F)(F)F

Atoms in the order of the SMILES: C17, C20, C9, N10, C2, C11, C1, O12, C5, F7, F4, F3

atom x y z
C1 -0.341 -0.438 -0.923
H2 1.511 -0.192 1.978
H3 -1.486 0.320 1.419
C4 -0.197 -0.234 -2.230
C5 0.333 0.312 0.143
H6 1.082 1.020 -0.178
Cl7 0.829 0.985 -2.899
H8 -1.010 -1.236 -0.627
F9 0.166 -1.661 1.584
H10 -0.713 -0.816 -2.976
C11 0.583 -0.365 1.456
H12 -0.288 1.630 1.861
C13 -0.468 0.675 1.394

Bonds of each atom but hydrogen, with their lengths:
C1: C4 1.331, C5 1.467, H8 1.083
C4: C1 1.331, Cl7 1.728, H10 1.078
C5: C1 1.467, H6 1.079, C11 1.498, C13 1.529
Cl7: C4 1.728
F9: C11 1.367
C11: H2 1.079, C5 1.498, F9 1.367, C13 1.480
C13: H3 1.078, C5 1.529, C11 1.480, H12 1.078

Double bond: C1=C4

SMILES: F[C@@H]1C[C@@H]1/C=C\Cl

Atoms in the order of the SMILES: F9, C11, C13, C5, C1, C4, Cl7

atom x y z
N1 -1.913 0.167 0.522
N2 1.088 2.665 1.690
H3 -2.900 0.142 0.722
O4 -1.613 -2.101 0.332
H5 0.522 1.512 -0.719
H6 0.700 -2.934 -2.835
H7 0.251 3.170 1.447
O8 -1.614 2.436 0.733
C9 0.495 -2.635 -1.810
C10 0.242 -0.546 -0.038
H11 1.670 2.990 2.441
O12 2.104 0.636 1.683
H13 1.248 -3.051 -1.142
O14 -0.523 -0.308 -2.556
C15 0.257 0.961 0.188
C16 -1.176 -0.981 0.284
C17 -1.184 1.331 0.507
H18 -0.505 -2.933 -1.507
C19 1.242 1.390 1.282
S20 0.629 -0.851 -1.799
H21 0.980 -1.060 0.576

Bonds of each atom but hydrogen, with their lengths:
N1: H3 1.007, C16 1.385, C17 1.374
N2: H7 1.007, H11 1.004, C19 1.348
O4: C16 1.203
O8: C17 1.207
C9: H6 1.087, H13 1.089, H18 1.087, S20 1.789
C10: C15 1.524, C16 1.518, S20 1.829, H21 1.089
O12: C19 1.213
O14: S20 1.482
C15: H5 1.094, C10 1.524, C17 1.522, C19 1.533
C16: N1 1.385, O4 1.203, C10 1.518
C17: N1 1.374, O8 1.207, C15 1.522
C19: N2 1.348, O12 1.213, C15 1.533
S20: C9 1.789, C10 1.829, O14 1.482

Double bonds: O4=C16, O8=C17, O12=C19, O14=S20

SMILES: C[S@@](=O)[C@@H]1C(=O)NC(=O)[C@H]1C(N)=O

Atoms in the order of the SMILES: C9, S20, O14, C10, C16, O4, N1, C17, O8, C15, C19, N2, O12

atom x y z
H1 0.885 1.935 -0.830
H2 2.116 -0.026 0.596
H3 1.642 -1.958 1.918
C4 0.273 0.981 1.014
F5 -2.166 0.616 -2.318
H6 0.348 0.080 -2.182
H7 -0.844 2.051 -0.545
C8 1.096 -0.297 0.898
C9 0.473 -0.981 -0.314
F10 -2.308 -0.236 -0.313
H11 -1.710 -1.279 -1.900
H12 -0.673 0.749 1.507
O13 0.426 -2.170 -0.510
N14 1.168 -1.083 2.108
H15 0.230 -1.331 2.404
H16 0.779 1.746 1.597
C17 0.019 1.400 -0.441
C18 -1.596 -0.284 -1.476
C19 -0.157 0.084 -1.215

Bonds of each atom but hydrogen, with their lengths:
C4: C8 1.524, H12 1.092, H16 1.087, C17 1.535
F5: C18 1.358
C8: H2 1.098, C4 1.524, C9 1.525, N14 1.445
C9: C8 1.525, O13 1.206, C19 1.531
F10: C18 1.364
O13: C9 1.206
N14: H3 1.013, C8 1.445, H15 1.014
C17: H1 1.090, C4 1.535, H7 1.086, C19 1.537
C18: F5 1.358, F10 1.364, H11 1.088, C19 1.508
C19: H6 1.091, C9 1.531, C17 1.537, C18 1.508

Double bond: C9=O13

SMILES: N[C@@H]1CC[C@H](C(F)F)C1=O

Atoms in the order of the SMILES: N14, C8, C4, C17, C19, C18, F10, F5, C9, O13

atom x y z
H1 -0.669 3.385 -1.668
H2 2.269 0.903 2.642
C3 -0.739 2.355 -1.986
H4 -1.592 2.078 -2.592
H5 1.085 -0.225 -2.591
C6 -1.211 -0.793 -0.001
C7 -0.804 -1.468 1.316
C8 0.191 1.460 -1.658
H9 -1.448 -1.181 2.146
H10 1.037 1.770 -1.053
C11 0.159 0.021 -2.068
H12 1.282 -1.788 2.019
H13 -2.097 -1.243 -0.445
C14 1.187 -0.842 0.100
C15 0.026 -0.935 -0.883
H16 0.066 -1.965 -1.262
C17 0.664 -1.048 1.507
H18 -0.871 -2.552 1.212
H19 0.150 1.652 1.776
Si20 0.848 0.557 2.482
H21 -0.669 -0.146 -2.760
O22 2.338 -0.624 -0.201
H23 0.219 0.368 3.804
H24 -1.421 0.265 0.166

Bonds of each atom but hydrogen, with their lengths:
C3: H1 1.080, H4 1.082, C8 1.332
C6: C7 1.535, H13 1.088, C15 1.526, H24 1.091
C7: C6 1.535, H9 1.089, C17 1.539, H18 1.091
C8: C3 1.332, H10 1.085, C11 1.497
C11: H5 1.092, C8 1.497, C15 1.528, H21 1.092
C14: C15 1.524, C17 1.515, O22 1.210
C15: C6 1.526, C11 1.528, C14 1.524, H16 1.098
C17: C7 1.539, H12 1.092, C14 1.515, Si20 1.887
Si20: H2 1.471, C17 1.887, H19 1.478, H23 1.476
O22: C14 1.210

Double bonds: C3=C8, C14=O22

SMILES: C=CC[C@@H]1CC[C@H]([SiH3])C1=O

Atoms in the order of the SMILES: C3, C8, C11, C15, C6, C7, C17, Si20, C14, O22

atom x y z
H1 1.220 0.491 1.919
C2 -1.048 -0.296 -0.656
F3 0.102 -2.325 -1.138
H4 -0.631 -1.146 -2.588
N5 1.025 1.743 0.175
O6 -1.643 -0.856 2.741
H7 1.684 -0.210 0.378
C8 -0.153 -1.047 -1.615
H9 0.804 -0.542 -1.737
C10 -1.071 -0.518 1.784
H11 -1.236 0.685 -1.097
H12 0.441 2.416 0.655
C13 -0.422 -0.132 0.707
H14 -2.003 -0.813 -0.574
C15 0.958 0.450 0.856
H16 1.971 2.100 0.193

Bonds of each atom but hydrogen, with their lengths:
C2: C8 1.512, H11 1.092, C13 1.509, H14 1.089
F3: C8 1.388
N5: H12 1.012, C15 1.463, H16 1.011
O6: C10 1.165
C8: C2 1.512, F3 1.388, H4 1.089, H9 1.089
C10: O6 1.165, C13 1.315
C13: C2 1.509, C10 1.315, C15 1.505
C15: H1 1.096, N5 1.463, H7 1.091, C13 1.505

Double bonds: O6=C10, C10=C13

SMILES: NCC(=C=O)CCF

Atoms in the order of the SMILES: N5, C15, C13, C10, O6, C2, C8, F3